# Calculated geometry (isolated molecules, Å, at the energy minimum)

21
C7H11NO2
C -0.35 1.43 1.85
C -1.36 1.05 -1.80
C 0.83 1.31 0.91
H 0.01 1.39 2.87
O 1.21 2.23 0.22
H 1.65 -0.44 1.87
C -1.05 -0.21 -1.48
C 1.52 -0.05 0.86
H -1.83 -0.93 -1.27
C 0.36 -0.71 -1.36
N 0.30 -2.07 0.70
H 0.48 -1.62 -1.95
O -0.47 -2.90 -0.13
H 2.48 0.09 0.38
H -1.02 0.58 1.71
H -2.39 1.36 -1.87
H 1.05 0.04 -1.73
C 0.70 -1.03 0.07
H -0.60 1.78 -1.99
H -0.87 2.36 1.67
H -0.65 -3.65 0.45

Structure: C=CC/C(CC(C)=O)=N\O

18
C6H9NOS
C -0.41 -0.26 3.13
H 1.24 1.44 -3.48
C 1.14 0.38 -3.72
C -0.59 0.15 0.67
H 0.11 0.14 -3.94
H -1.93 0.89 2.11
C 0.66 -0.15 -1.10
C -1.34 -0.01 1.95
S 1.76 -0.63 -2.36
H 0.28 0.57 3.26
H -2.04 -0.84 1.84
O 0.19 1.11 -1.10
N -0.62 1.29 0.03
H 1.77 0.14 -4.57
H 0.39 -1.84 0.26
H -0.99 -0.39 4.05
C 0.21 -0.82 -0.01
H 0.18 -1.17 2.98

Structure: CCc1cc(SC)on1

22
C8H10O4
H 1.15 -2.60 0.43
C 1.25 -0.53 0.88
H -0.83 -1.45 2.46
C -0.30 3.38 -1.05
O 0.74 0.46 1.34
H -2.55 -2.13 0.57
H -1.18 3.69 -1.61
C -0.59 -2.10 1.61
H 0.54 4.02 -1.27
O -1.05 1.17 -1.27
H -0.54 3.44 0.01
C -1.54 -1.77 0.49
H -0.77 -3.13 1.93
H -0.37 -0.47 -2.41
O 1.14 1.55 -1.66
H 2.27 0.40 -0.38
C -1.21 -1.03 -0.54
H 1.50 -2.22 2.11
C 0.04 1.96 -1.37
O 2.22 -0.50 -0.04
C 0.88 -1.95 1.25
C -0.83 -0.20 -1.47

Structure: CC(=O)OC=C=CCCC(=O)O

42
C13H24N2OS2
C 2.70 2.44 -0.83
C -1.49 -1.86 2.61
H 3.49 1.13 -2.35
O -2.25 -2.79 1.87
H 0.30 -1.05 0.56
H 0.72 1.64 0.70
H 1.86 4.17 0.12
H 0.19 -2.59 -1.35
C 2.52 1.44 -1.98
H -2.51 -1.52 -0.43
H -2.26 -0.03 1.85
H -0.10 1.06 -2.41
H 2.70 1.90 0.12
H -0.61 1.27 2.65
H -1.36 -3.01 -2.05
H -0.50 -2.30 2.84
N 0.93 0.06 2.86
H -0.19 -1.23 -3.37
H 1.97 1.87 -2.81
H 1.88 4.26 -1.64
N -0.48 0.29 2.83
H 3.69 2.89 -0.91
C -0.24 1.80 0.21
C -1.28 -0.52 1.91
C 1.71 3.59 -0.79
S 1.73 -0.14 -1.54
C -1.60 -3.09 0.66
H 1.29 -0.22 1.96
H -1.82 0.70 -0.71
H -2.18 -3.86 0.17
H 1.11 -0.68 3.52
S -0.05 3.19 -0.95
C -0.05 0.19 -1.76
C -0.74 -0.72 0.48
H -0.59 -3.49 0.86
C -1.49 -1.86 -0.23
C -0.77 0.52 -0.44
H -2.01 -1.69 3.55
C -0.72 -0.99 -2.45
C -0.81 -2.21 -1.55
H -0.95 2.14 0.97
H -1.73 -0.68 -2.73

Structure: NN[C@@H]1COC[C@@H]2CC[C@@H]3SCCCSC[C@@H]3[C@H]21

21
C7H8N2O3S
C 3.27 -1.08 -1.89
C -3.83 0.44 1.97
H 4.74 -1.85 -2.73
O 3.94 -0.37 -1.18
H -3.65 2.11 3.32
C 0.02 -0.26 -0.46
O 3.78 -1.92 -2.79
H -1.18 2.41 2.45
C -1.53 0.72 1.15
C 1.77 -1.12 -1.89
H 1.99 0.36 -0.46
C -1.86 1.65 2.10
H 1.44 -2.12 -1.58
H -4.84 0.08 2.13
N 1.27 -0.10 -0.99
C -3.20 1.48 2.57
H 1.41 -0.98 -2.90
O -0.75 -1.13 -0.84
H 0.34 1.40 0.69
S -2.83 -0.36 0.82
N -0.29 0.65 0.51

Structure: O=C(O)CNC(=O)Nc1cccs1

35
C10H23NSi
C 1.28 -1.62 1.38
H -1.79 2.91 -1.69
H 2.97 -0.36 1.01
H -0.75 -0.94 1.51
H -1.18 -0.00 -3.47
C 0.19 -0.60 1.05
C -1.99 -0.07 -2.74
C -0.02 -0.54 -0.48
C 0.45 0.83 3.01
H -0.72 2.83 -0.29
C 1.30 -0.24 -1.21
H -3.74 0.96 -0.22
H 2.07 -2.25 -1.21
C -0.96 2.35 -1.24
H 1.25 0.27 3.49
C 2.38 -1.26 -0.85
H 3.31 -1.02 -1.35
H 0.91 -2.61 1.09
H -0.09 2.46 -1.89
H -0.51 0.46 3.40
H 0.56 1.87 3.30
H -2.62 0.80 1.12
N 0.56 0.72 1.56
H 1.65 0.76 -0.93
H -2.82 0.52 -3.13
H 3.33 -2.08 0.91
H -0.33 -1.56 -0.77
H -0.04 1.42 1.14
H -3.18 -0.64 0.28
H 1.14 -0.24 -2.29
H 1.44 -1.66 2.46
C -2.88 0.40 0.14
Si -1.45 0.54 -1.06
H -2.31 -1.11 -2.70
C 2.59 -1.32 0.66

Structure: CN[C@@H]1CCCC[C@@H]1[Si](C)(C)C